A distorted molecule: calculated positions (Å) and forces (eV/Å, ±0.009); atoms in the order of the SMILES, hydrogens last

CP(C)c1ccccc1:

Energy above the relaxed shape: 5.486 eV

C1: at (-0.659, -2.243, -1.040); force (-6.015, 0.288, -0.887)
P2: at (-0.024, -0.618, -1.840); force (1.245, -2.979, 4.287)
C3: at (-1.514, 0.219, -2.074); force (-2.659, 1.066, -2.728)
C4: at (0.462, -0.073, 0.006); force (5.597, 1.423, -8.029)
C5: at (-0.317, 0.354, 0.957); force (-4.575, 0.204, 5.040)
C6: at (0.055, 1.035, 2.117); force (8.320, -1.804, -8.658)
C7: at (1.504, 1.282, 2.100); force (-3.693, 3.653, 8.442)
C8: at (2.316, 0.968, 1.179); force (5.353, -0.593, -7.943)
C9: at (1.807, 0.446, -0.162); force (-3.094, 0.068, 8.471)
H10: at (-1.718, -2.108, -0.332); force (3.266, 0.630, -0.723)
H11: at (0.040, -2.877, -0.474); force (-0.406, -0.043, -0.868)
H12: at (-1.531, -2.669, -1.795); force (3.113, -0.311, 0.854)
H13: at (-1.149, 1.218, -2.401); force (-0.636, -0.255, 0.232)
H14: at (-2.011, -0.233, -3.082); force (0.790, 0.982, 2.455)
H15: at (-2.235, 0.332, -1.235); force (0.454, -0.305, -0.679)
H16: at (-1.324, -0.060, 0.991); force (-0.261, 0.237, -0.304)
H17: at (-0.394, 1.176, 2.909); force (-5.046, 1.527, 7.207)
H18: at (2.068, 1.927, 3.099); force (-2.073, -2.111, -2.807)
H19: at (3.409, 1.352, 1.263); force (-1.913, -1.006, -0.294)
H20: at (2.411, 0.272, -0.931); force (2.235, -0.672, -3.071)

Bond to hydrogen, length, relaxed length, force on H away from its neighbour:
C1–H10 1.281 1.090 -3.033
C1–H11 1.100 1.089 -0.680
C1–H12 1.230 1.090 -2.624
C3–H13 1.113 1.089 -0.506
C3–H14 1.211 1.089 -2.733
C3–H15 1.112 1.090 -0.838
C5–H16 1.089 1.082 0.142
C6–H17 0.921 1.081 8.889
C7–H18 1.316 1.081 -4.054
C8–H19 1.162 1.080 -2.154
C9–H20 0.993 1.082 3.855